Computed geometry (isolated molecules, Å, at the energy minimum):

18
C5H9NO3
O -1.03 1.37 -0.36
H -1.34 -0.65 -0.53
C 0.59 -0.08 -1.32
H -1.98 1.39 1.49
H 1.12 0.87 -1.42
H -0.53 -0.90 1.71
N 1.40 -1.09 -0.69
H -2.98 0.86 0.12
H -2.52 2.57 0.29
H 0.42 0.59 1.58
H 0.24 -0.41 -2.30
C -2.19 1.55 0.43
H 3.11 -1.73 -0.50
O 2.61 -1.42 -1.28
O 2.20 -1.59 1.36
C 0.10 -0.32 1.05
C -0.54 0.06 -0.30
C 1.34 -1.08 0.66
SMILES: CO[C@@H]1CC(=O)N(O)C1